**Bond strengths, computed (gas phase, 298.15 K, machine-learned potential, ±0.5 kcal/mol)**

**O=C1CCC1B(O)O**

bond: radicals formed | bond dissociation enthalpy (kcal/mol)
C-H: O=C1CC[C]1B(O)O + hydrogen atom ([H]) | 89.8
C-H: O=C1[CH]CC1B(O)O + hydrogen atom ([H]) | 94.1
C-B: O=C1[CH]CC1 + O[B]O | 100.1
C-H: O=C1C[CH]C1B(O)O + hydrogen atom ([H]) | 101.2
O-H: [O]B(O)C1CCC1=O + hydrogen atom ([H]) | 115.4
B-O: O=C1CCC1[B]O + hydroxyl radical ([OH]) | 149.9

**C=Cc1nc(OC(C)=O)cs1**

C-O: C=Cc1nc([O])cs1 + acetyl radical (C[C]=O) | 70.8
C-C: C=Cc1nc(O[C]=O)cs1 + methyl radical ([CH3]) | 94.5
C-H: [CH2]C(=O)Oc1csc(C=C)n1 + hydrogen atom ([H]) | 98.1
C-O: C=Cc1n[c]cs1 + CC([O])=O | 102.4
C-H: C=[C]c1nc(OC(C)=O)cs1 + hydrogen atom ([H]) | 104.2
C-H: [CH]=Cc1nc(OC(C)=O)cs1 + hydrogen atom ([H]) | 111.7
C-C: vinyl radical ([CH]=C) + CC(=O)Oc1cs[c]n1 | 117.9
C-H: C=Cc1nc(OC(C)=O)[c]s1 + hydrogen atom ([H]) | 118.6